# Proton affinities (computed, isolated molecules, 298.15 K, ±2 kJ/mol)

## CC(CC1CCC1)OC(=O)CB(O)O

ion formed: atom; proton affinity (kJ/mol)
CC(CC1CCC1)OC(=[OH+])CB(O)O: O; 876.9
CC(CC1CCC1)[OH+]C(=O)CB(O)O: O; 816.3
CC(CC1CCC1)OC(=O)CB(O)[OH2+]: O; 763.9

## CC(CC1CCC1)OC(=O)CC=O

CC(CC1CCC1)OC(=[OH+])CC=O: O; 879.6
CC(CC1CCC1)[OH+]C(=O)CC=O: O; 820.0